Enthalpies of isomers of C6H10O3 (computed, isolated molecules, 298.15 K, machine-learned potential, ±0.8 kJ/mol):

| isomer | ΔH relative to the lowest isomer listed (kJ/mol) |
| --- | --- |
| CC(=O)[C@@H]1C[C@H](O)CO1 | 0.0 |
| CC(=O)[C@@H]1C[C@@H](O)CO1 | 6.7 |